Effects of one substituent, calculated (gas phase, 298.15 K, ±2 kJ/mol)

Bond dissociation enthalpy:

substituent: molecule | product | bond dissociation enthalpy (kJ/mol)
- vinyl: C=Cc1cnc(N(C)C)cn1 | C=Cc1cnc(N(C)C)[c]n1 + [H] | 432
- nitro: CN(C)c1cnc([N+](=O)[O-])cn1 | CN(C)c1[c]nc([N+](=O)[O-])cn1 + [H] | 439
- tert-butyl: CN(C)c1cnc(C(C)(C)C)cn1 | CN(C)c1[c]nc(C(C)(C)C)cn1 + [H] | 431
- formyl: CN(C)c1cnc(C=O)cn1 | CN(C)c1[c]nc(C=O)cn1 + [H] | 436
- methoxy: COc1cnc(N(C)C)cn1 | COc1cnc(N(C)C)[c]n1 + [H] | 442

Exchange of bromine for chlorine with Cl:

substituent: molecule | product | reaction enthalpy (kJ/mol)
- trifluoromethoxy: FC(F)(F)OCC(Br)OC(F)(F)F | FC(F)(F)OCC(Cl)OC(F)(F)F + Br | 5
- H: CC(Br)OC(F)(F)F | CC(Cl)OC(F)(F)F + Br | 4
- amino: NCC(Br)OC(F)(F)F | NCC(Cl)OC(F)(F)F + Br | 5
- methyl: CCC(Br)OC(F)(F)F | CCC(Cl)OC(F)(F)F + Br | 4
- formyl: O=CCC(Br)OC(F)(F)F | O=CCC(Cl)OC(F)(F)F + Br | 6

Proton affinity:

substituent: molecule | product | proton affinity (kJ/mol)
- allyl: C=CCc1cc(O)[nH]n1 | C=CCc1cc(O)[nH][nH+]1 | 936
- carboxy: O=C(O)c1cc(O)[nH]n1 | O=C(O)c1cc(O)[nH][nH+]1 | 889
- carbamoyl: NC(=O)c1cc(O)[nH]n1 | NC(=O)c1cc(O)[nH][nH+]1 | 893
- methyl: Cc1cc(O)[nH]n1 | Cc1cc(O)[nH][nH+]1 | 927
- methylthio: CSc1cc(O)[nH]n1 | CSc1cc(O)[nH][nH+]1 | 921